## Deprotonation enthalpies of NC1CC2CCCC1C2, computed (isolated molecules, 298.15 K, from a machine-learned potential, ±2 kJ/mol)

ion formed: atom; deprotonation enthalpy (kJ/mol)
[NH-]C1CC2CCCC1C2: N; 1646.3